## Binding of pairs of molecules (calculated, gas phase, best geometry found, against the relaxed molecules far apart, from a machine-learned potential, ±0.1 kcal/mol)

pair,energy gained on contact (kcal/mol),closest contact
C#C (acetylene) with S=C=S (carbon disulfide),1.2,H···S 3.60 Å
N=CCS with CF (fluoromethane),3.0,H···F 2.38 Å
CO[C@@H](F)Cl with Br (hydrogen bromide),3.4,O···H 2.02 Å
C=CC/C=C/C with CSC (dimethyl sulfide),3.8,H···H 2.60 Å
[C-]#[N+]CCC with CSC (dimethyl sulfide),4.8,H···H 2.69 Å
CS(=O)(=O)CO with c1ccccc1 (benzene),5.8,H···C 2.34 Å
c1cc[nH]c1 (pyrrole) with COC=O (methyl formate),6.3,H···O 2.02 Å
CSCCN with O=c1cccc[nH]1 (2-pyridone),10.7,N···H 1.91 Å

7
C#C and S=C=S, energy gained on contact 1.2 kcal/mol
C 0.7046 -0.6634 -1.4817
C -0.2692 0.0370 -1.5714
H 1.5627 -1.2832 -1.4020
H -1.1277 0.6570 -1.6453
S -1.8235 0.2437 1.8650
C -0.2898 0.4178 2.0348
S 1.2428 0.5911 2.2007

14
N=CCS and CF, energy gained on contact 3.0 kcal/mol
N -0.7792 0.7598 -0.3777
C -0.5028 -0.4101 0.0264
C -1.4363 -1.5905 0.1385
S -3.1334 -1.3032 -0.4055
H -1.7711 0.8118 -0.6253
H 0.5215 -0.6129 0.3370
H -1.0127 -2.4410 -0.3940
H -1.5074 -1.8869 1.1861
H -2.8709 -1.2622 -1.7163
C 2.4874 1.6561 0.3430
F 2.6566 0.3400 0.7636
H 1.4724 1.7713 -0.0275
H 2.6635 2.3100 1.1930
H 3.2123 1.8577 -0.4413

11
CO[C@@H](F)Cl and Br, energy gained on contact 3.4 kcal/mol
C 0.3407 1.2422 0.6564
O 0.2320 -0.0983 0.1605
C -1.0143 -0.5146 -0.1657
F -1.8443 -0.4619 0.9070
Cl -1.7676 0.4668 -1.4561
H 0.0904 1.9517 -0.1283
H 1.3765 1.3579 0.9512
H -0.3107 1.3814 1.5147
H -0.9513 -1.5355 -0.5249
Br 2.2278 -2.4473 -1.2874
H 1.6207 -1.3424 -0.6274